**Conformers (computed, gas phase, atoms numbered as in the SMILES, hydrogens last, machine-learned potential, ±0.004 eV)**

O=C(Nc1ccccc1)N[C@H]1[C@H]2NCS[C@@H]12:

conformer	shape	ΔE (eV)
1	O1-C2-N3-C4 -1°; C2-N3-C4-C5 169°; O1-C2-N10-C11 143°; C2-N10-C11-C12 78°; hydrogen bond N3-H···N13 2.09 Å	0.000
2	O1-C2-N3-C4 2°; C2-N3-C4-C5 -10°; O1-C2-N10-C11 6°; C2-N10-C11-C12 74°	0.025
3	O1-C2-N3-C4 0°; C2-N3-C4-C5 -11°; O1-C2-N10-C11 -176°; C2-N10-C11-C12 75°	0.034
4	O1-C2-N3-C4 -2°; C2-N3-C4-C5 -171°; O1-C2-N10-C11 -8°; C2-N10-C11-C12 115°	0.043
5	O1-C2-N3-C4 -6°; C2-N3-C4-C5 20°; O1-C2-N10-C11 -155°; C2-N10-C11-C12 -156°	0.048

O=C(Nc1ccccc1)N[C@H]1[C@@H]2NCS[C@@H]21:

conformer	shape	ΔE (eV)
1	O1-C2-N3-C4 -2°; C2-N3-C4-C5 176°; O1-C2-N10-C11 -165°; C2-N10-C11-C12 -150°	0.000
2	O1-C2-N3-C4 2°; C2-N3-C4-C5 5°; O1-C2-N10-C11 164°; C2-N10-C11-C12 81°	0.003
3	O1-C2-N3-C4 2°; C2-N3-C4-C5 -4°; O1-C2-N10-C11 160°; C2-N10-C11-C12 84°	0.056
4	O1-C2-N3-C4 0°; C2-N3-C4-C5 13°; O1-C2-N10-C11 -9°; C2-N10-C11-C12 84°	0.098
5	O1-C2-N3-C4 -2°; C2-N3-C4-C5 -12°; O1-C2-N10-C11 8°; C2-N10-C11-C12 -154°	0.133

O=C(Nc1ccccc1)N[C@H]1C[C@@H]2CCC[C@H]2N(C(F)(F)F)C1:

conformer	shape	ΔE (eV)
1	O1-C2-N3-C4 3°; C2-N3-C4-C5 -5°; O1-C2-N10-C11 9°; C2-N10-C11-C12 72°; C17-N18-C19-F20 -56°; N10 on C11 axial; C14 on C13 equatorial; C16 on C17 equatorial; C19 on N18 equatorial	0.000
2	O1-C2-N3-C4 179°; C2-N3-C4-C5 -54°; O1-C2-N10-C11 -22°; C2-N10-C11-C12 163°; C17-N18-C19-F20 -56°; N10 on C11 axial; C14 on C13 equatorial; C16 on C17 equatorial; C19 on N18 equatorial	0.012
3	O1-C2-N3-C4 3°; C2-N3-C4-C5 170°; O1-C2-N10-C11 -16°; C2-N10-C11-C12 164°; C17-N18-C19-F20 -66°; N10 on C11 axial; C14 on C13 equatorial; C16 on C17 equatorial; C19 on N18 axial	0.150
4	O1-C2-N3-C4 -145°; C2-N3-C4-C5 18°; O1-C2-N10-C11 -138°; C2-N10-C11-C12 56°; C17-N18-C19-F20 65°; N10 on C11 axial; C14 on C13 equatorial; C16 on C17 equatorial; C19 on N18 equatorial	0.153
5	O1-C2-N3-C4 -11°; C2-N3-C4-C5 -177°; O1-C2-N10-C11 144°; C2-N10-C11-C12 -55°; C17-N18-C19-F20 -56°; N10 on C11 axial; C14 on C13 equatorial; C16 on C17 equatorial; C19 on N18 equatorial; hydrogen bond N3-H···N18 1.95 Å	0.170

O=C(Nc1ccccc1)N[C@H]1CC[C@@H](Cl)C1:

conformer	shape	ΔE (eV)
1	O1-C2-N3-C4 -1°; C2-N3-C4-C5 -168°; O1-C2-N10-C11 -11°; C2-N10-C11-C12 167°	0.000
2	O1-C2-N3-C4 175°; C2-N3-C4-C5 52°; O1-C2-N10-C11 -12°; C2-N10-C11-C12 168°	0.005
3	O1-C2-N3-C4 0°; C2-N3-C4-C5 171°; O1-C2-N10-C11 12°; C2-N10-C11-C12 73°	0.010
4	O1-C2-N3-C4 -173°; C2-N3-C4-C5 132°; O1-C2-N10-C11 12°; C2-N10-C11-C12 78°	0.014
5	O1-C2-N3-C4 2°; C2-N3-C4-C5 178°; O1-C2-N10-C11 9°; C2-N10-C11-C12 74°	0.031

O=C(Nc1ccccc1)N[C@H]1CC[C@H]2CCCC[C@H]21:

conformer	shape	ΔE (eV)
1	O1-C2-N3-C4 -2°; C2-N3-C4-C5 16°; O1-C2-N10-C11 -9°; C2-N10-C11-C12 170°; C13 on C14 axial; C11 on C19 equatorial	0.000
2	O1-C2-N3-C4 -3°; C2-N3-C4-C5 -172°; O1-C2-N10-C11 -11°; C2-N10-C11-C12 168°; C13 on C14 axial; C11 on C19 equatorial	0.001
3	O1-C2-N3-C4 0°; C2-N3-C4-C5 -5°; O1-C2-N10-C11 12°; C2-N10-C11-C12 81°; C13 on C14 axial; C11 on C19 equatorial	0.029
4	O1-C2-N3-C4 0°; C2-N3-C4-C5 178°; O1-C2-N10-C11 161°; C2-N10-C11-C12 180°; C13 on C14 axial; C11 on C19 equatorial	0.030
5	O1-C2-N3-C4 173°; C2-N3-C4-C5 54°; O1-C2-N10-C11 -5°; C2-N10-C11-C12 78°; C13 on C14 axial; C11 on C19 equatorial	0.034

O=C(Nc1ccccc1)N[C@H]1CC[C@H]2CCCC[C@@H]21:

conformer	shape	ΔE (eV)
1	O1-C2-N3-C4 1°; C2-N3-C4-C5 -175°; O1-C2-N10-C11 -12°; C2-N10-C11-C12 154°; C13 on C14 equatorial; C11 on C19 equatorial	0.000
2	O1-C2-N3-C4 0°; C2-N3-C4-C5 -11°; O1-C2-N10-C11 10°; C2-N10-C11-C12 70°; C13 on C14 equatorial; C11 on C19 equatorial	0.006
3	O1-C2-N3-C4 173°; C2-N3-C4-C5 54°; O1-C2-N10-C11 -8°; C2-N10-C11-C12 76°; C13 on C14 equatorial; C11 on C19 equatorial	0.008
4	O1-C2-N3-C4 0°; C2-N3-C4-C5 -168°; O1-C2-N10-C11 -9°; C2-N10-C11-C12 74°; C13 on C14 equatorial; C11 on C19 equatorial	0.018
5	O1-C2-N3-C4 -1°; C2-N3-C4-C5 -6°; O1-C2-N10-C11 8°; C2-N10-C11-C12 -62°; C13 on C14 equatorial; C11 on C19 equatorial	0.036